# Bond lengths and angles of C=C[C@H]1CN1 (computed, gas phase, atoms numbered as in the SMILES, hydrogens last)

| bond | length (Å) |
| --- | --- |
| C1=C2 | 1.332 |
| C2-C3 | 1.472 |
| C3-C4 | 1.483 |
| C4-N5 | 1.467 |
| N5-C3 | 1.477 |
| C1-H6 | 1.082 |
| C1-H7 | 1.080 |
| C2-H8 | 1.084 |
| C3-H9 | 1.083 |
| C4-H10 | 1.081 |
| C4-H11 | 1.080 |
| N5-H12 | 1.013 |

| angle | value (degrees) |
| --- | --- |
| C1-C2-C3 | 123.7 |
| C2-C3-C4 | 120.9 |
| C2-C3-N5 | 115.8 |
| C4-C3-N5 | 59.4 |
| C3-C4-N5 | 60.1 |
| C4-N5-C3 | 60.5 |